Heats of reaction, computed (gas phase, 298.15 K, ±2 to 5 kJ/mol)

{"reaction": "C#Cc1c[nH]c(C#C)n1 + [H][H] (hydrogen) ⇌ C#Cc1c[nH]c(C=C)n1", "type": "hydrogenation of the C#C bond to C=C", "delta_h_kj_per_mol": -186.2, "gibbs_energy_of_reaction_kj_per_mol": -149.8, "log10_k": 26.3}
{"reaction": "C#Cc1c[nH]c(C#C)n1 + O[N+](=O)[O-] (nitric acid) ⇌ C#Cc1nc(C#C)c([N+](=O)[O-])[nH]1 + O (water)", "type": "nitration of the aromatic ring with nitric acid", "delta_h_kj_per_mol": -104.4, "gibbs_energy_of_reaction_kj_per_mol": -98.8, "log10_k": 17.3}
{"reaction": "C#Cc1c[nH]c(C#C)n1 + [H][H] (hydrogen) ⇌ C#Cc1nc(C=C)c[nH]1", "type": "hydrogenation of the C#C bond to C=C", "delta_h_kj_per_mol": -182.4, "gibbs_energy_of_reaction_kj_per_mol": -145.1, "log10_k": 25.4}
{"reaction": "C#Cc1c[nH]c(C#C)n1 + C (methane) ⇌ C#C (acetylene) + C#Cc1nc(C)c[nH]1", "type": "exchange of groups with methane", "delta_h_kj_per_mol": 23.5, "gibbs_energy_of_reaction_kj_per_mol": 22.1, "log10_k": -3.9}
{"reaction": "O=CCNCCO + OO (hydrogen peroxide) ⇌ O=C(O)CNCCO + O (water)", "type": "oxidation of the C(=O)-H group with hydrogen peroxide", "delta_h_kj_per_mol": -376.9, "gibbs_energy_of_reaction_kj_per_mol": -370.4, "log10_k": 64.9}
{"reaction": "O=CCNCCO + C (methane) ⇌ C=O (formaldehyde) + CCNCCO", "type": "exchange of groups with methane", "delta_h_kj_per_mol": 37.0, "gibbs_energy_of_reaction_kj_per_mol": 29.4, "log10_k": -5.2}
{"reaction": "O=CCNCCO ⇌ C=CNCC=O + O (water)", "type": "loss of water", "delta_h_kj_per_mol": 10.2, "gibbs_energy_of_reaction_kj_per_mol": -38.1, "log10_k": 6.7}
{"reaction": "O=CCNCCO + NO (hydroxylamine) ⇌ OCCNCC=NO + O (water)", "type": "oxime formation", "delta_h_kj_per_mol": -56.4, "gibbs_energy_of_reaction_kj_per_mol": -53.9, "log10_k": 9.4}
{"reaction": "CCC(O)(C#N)CC(C)=O ⇌ CCC(C#N)=CC(C)=O + O (water)", "type": "loss of water", "delta_h_kj_per_mol": 46.7, "gibbs_energy_of_reaction_kj_per_mol": -2.5, "log10_k": 0.4}
{"reaction": "CCC(O)(C#N)CC(C)=O + C (methane) ⇌ C#N (hydrogen cyanide) + CCC(C)(O)CC(C)=O", "type": "exchange of groups with methane", "delta_h_kj_per_mol": 26.6, "gibbs_energy_of_reaction_kj_per_mol": 25.5, "log10_k": -4.5}
{"reaction": "CCC(O)(C#N)CC(C)=O + O (water) ⇌ CCC(O)(C#N)CC(C)(O)O", "type": "hydration of the carbonyl group", "delta_h_kj_per_mol": -26.6, "gibbs_energy_of_reaction_kj_per_mol": 25.8, "log10_k": -4.5}
{"reaction": "CCC(O)(C#N)CC(C)=O + O (water) ⇌ CCC(O)(CC(C)=O)C(N)=O", "type": "addition of water to the C≡N bond", "delta_h_kj_per_mol": -98.9, "gibbs_energy_of_reaction_kj_per_mol": -49.9, "log10_k": 8.7}
{"reaction": "OB(O)c1ccnnn1 + O[N+](=O)[O-] (nitric acid) ⇌ O=[N+]([O-])c1cc(B(O)O)nnn1 + O (water)", "type": "nitration of the aromatic ring with nitric acid", "delta_h_kj_per_mol": -129.3, "gibbs_energy_of_reaction_kj_per_mol": -123.0, "log10_k": 21.5}
{"reaction": "OB(O)c1ccnnn1 + ClCl (chlorine) ⇌ OB(O)c1nnncc1Cl + Cl (hydrogen chloride)", "type": "chlorination of the aromatic ring", "delta_h_kj_per_mol": -109.7, "gibbs_energy_of_reaction_kj_per_mol": -108.3, "log10_k": 19.0}
{"reaction": "OB(O)c1ccnnn1 + O[N+](=O)[O-] (nitric acid) ⇌ O=[N+]([O-])c1cnnnc1B(O)O + O (water)", "type": "nitration of the aromatic ring with nitric acid", "delta_h_kj_per_mol": -113.8, "gibbs_energy_of_reaction_kj_per_mol": -107.6, "log10_k": 18.9}
{"reaction": "OB(O)c1ccnnn1 + ClCl (chlorine) ⇌ OB(O)c1cc(Cl)nnn1 + Cl (hydrogen chloride)", "type": "chlorination of the aromatic ring", "delta_h_kj_per_mol": -123.3, "gibbs_energy_of_reaction_kj_per_mol": -120.9, "log10_k": 21.2}
{"reaction": "CC(=O)S(C)=O + ClCl (chlorine) ⇌ CC(=O)S(=O)CCl + Cl (hydrogen chloride)", "type": "chlorination of a saturated carbon", "delta_h_kj_per_mol": -103.1, "gibbs_energy_of_reaction_kj_per_mol": -100.5, "log10_k": 17.6}
{"reaction": "CC(=O)S(C)=O + C (methane) ⇌ CC (ethane) + CS(=O)C=O", "type": "exchange of groups with methane", "delta_h_kj_per_mol": 52.5, "gibbs_energy_of_reaction_kj_per_mol": 49.3, "log10_k": -8.6}
{"reaction": "CC(=O)S(C)=O + ClCl (chlorine) ⇌ CS(=O)C(=O)CCl + Cl (hydrogen chloride)", "type": "chlorination of a saturated carbon", "delta_h_kj_per_mol": -95.8, "gibbs_energy_of_reaction_kj_per_mol": -93.2, "log10_k": 16.3}
{"reaction": "CS(=O)(=O)c1ccc2nc(S)[nH]c2c1 + ClCl (chlorine) ⇌ CS(=O)(=O)c1ccc2nc(S)[nH]c2c1Cl + Cl (hydrogen chloride)", "type": "chlorination of the aromatic ring", "delta_h_kj_per_mol": -107.4, "gibbs_energy_of_reaction_kj_per_mol": -103.8, "log10_k": 18.2}
{"reaction": "CS(=O)(=O)c1ccc2nc(S)[nH]c2c1 + ClCl (chlorine) ⇌ O=S(=O)(CCl)c1ccc2nc(S)[nH]c2c1 + Cl (hydrogen chloride)", "type": "chlorination of a saturated carbon", "delta_h_kj_per_mol": -98.6, "gibbs_energy_of_reaction_kj_per_mol": -95.0, "log10_k": 16.6}
{"reaction": "CS(=O)(=O)c1ccc2nc(S)[nH]c2c1 + O[N+](=O)[O-] (nitric acid) ⇌ CS(=O)(=O)c1cc2[nH]c(S)nc2cc1[N+](=O)[O-] + O (water)", "type": "nitration of the aromatic ring with nitric acid", "delta_h_kj_per_mol": -96.0, "gibbs_energy_of_reaction_kj_per_mol": -88.5, "log10_k": 15.5}
{"reaction": "CS(=O)(=O)c1ccc2nc(S)[nH]c2c1 + O[N+](=O)[O-] (nitric acid) ⇌ CS(=O)(=O)c1ccc2nc(S)[nH]c2c1[N+](=O)[O-] + O (water)", "type": "nitration of the aromatic ring with nitric acid", "delta_h_kj_per_mol": -99.1, "gibbs_energy_of_reaction_kj_per_mol": -89.7, "log10_k": 15.7}
{"reaction": "CC(=O)OCC(=O)CC(=O)O + O (water) ⇌ CC(=O)OCC(O)(O)CC(=O)O", "type": "hydration of the carbonyl group", "delta_h_kj_per_mol": -38.0, "gibbs_energy_of_reaction_kj_per_mol": 9.6, "log10_k": -1.7}
{"reaction": "CC(=O)OCC(=O)CC(=O)O + O (water) ⇌ CC(=O)O (acetic acid) + O=C(O)CC(=O)CO", "type": "hydrolysis of the C(=O)-O bond", "delta_h_kj_per_mol": 8.8, "gibbs_energy_of_reaction_kj_per_mol": 0.9, "log10_k": -0.2}
{"reaction": "CC(=O)OCC(=O)CC(=O)O + CN (methylamine) ⇌ CNC(=O)CC(=O)COC(C)=O + O (water)", "type": "condensation of the acid with methylamine", "delta_h_kj_per_mol": -36.9, "gibbs_energy_of_reaction_kj_per_mol": -35.6, "log10_k": 6.2}
{"reaction": "CC(=O)OCC(=O)CC(=O)O + ClCl (chlorine) ⇌ CC(=O)OCC(=O)C(Cl)C(=O)O + Cl (hydrogen chloride)", "type": "chlorination of a saturated carbon", "delta_h_kj_per_mol": -94.3, "gibbs_energy_of_reaction_kj_per_mol": -91.7, "log10_k": 16.1}
{"reaction": "O=C1OCCC1C1CC1 + ClCl (chlorine) ⇌ O=C1OCCC1C1CC1Cl + Cl (hydrogen chloride)", "type": "chlorination of a saturated carbon", "delta_h_kj_per_mol": -119.5, "gibbs_energy_of_reaction_kj_per_mol": -118.6, "log10_k": 20.8}
{"reaction": "O=C1OCCC1C1CC1 + ClCl (chlorine) ⇌ O=C1OCC(Cl)C1C1CC1 + Cl (hydrogen chloride)", "type": "chlorination of a saturated carbon", "delta_h_kj_per_mol": -121.1, "gibbs_energy_of_reaction_kj_per_mol": -121.0, "log10_k": 21.2}
{"reaction": "O=C1OCCC1C1CC1 + [H][H] (hydrogen) ⇌ CCCC1CCOC1=O", "type": "opening of the three-membered ring with hydrogen", "delta_h_kj_per_mol": -155.3, "gibbs_energy_of_reaction_kj_per_mol": -125.0, "log10_k": 21.9}
{"reaction": "O=C1OCCC1C1CC1 + [H][H] (hydrogen) ⇌ CC(C)C1CCOC1=O", "type": "opening of the three-membered ring with hydrogen", "delta_h_kj_per_mol": -160.3, "gibbs_energy_of_reaction_kj_per_mol": -128.1, "log10_k": 22.4}
{"reaction": "Cc1cccc2ccc(-c3ccccc3)cc12 + O[N+](=O)[O-] (nitric acid) ⇌ Cc1cccc2c([N+](=O)[O-])cc(-c3ccccc3)cc12 + O (water)", "type": "nitration of the aromatic ring with nitric acid", "delta_h_kj_per_mol": -112.7, "gibbs_energy_of_reaction_kj_per_mol": -106.6, "log10_k": 18.7}
{"reaction": "Cc1cccc2ccc(-c3ccccc3)cc12 + ClCl (chlorine) ⇌ Cc1cccc2ccc(-c3ccc(Cl)cc3)cc12 + Cl (hydrogen chloride)", "type": "chlorination of the aromatic ring", "delta_h_kj_per_mol": -123.3, "gibbs_energy_of_reaction_kj_per_mol": -120.7, "log10_k": 21.1}
{"reaction": "Cc1cccc2ccc(-c3ccccc3)cc12 + ClCl (chlorine) ⇌ Cc1cccc2ccc(-c3cccc(Cl)c3)cc12 + Cl (hydrogen chloride)", "type": "chlorination of the aromatic ring", "delta_h_kj_per_mol": -123.8, "gibbs_energy_of_reaction_kj_per_mol": -120.7, "log10_k": 21.1}
{"reaction": "Cc1cccc2ccc(-c3ccccc3)cc12 + ClCl (chlorine) ⇌ ClCc1cccc2ccc(-c3ccccc3)cc12 + Cl (hydrogen chloride)", "type": "chlorination of a saturated carbon", "delta_h_kj_per_mol": -114.3, "gibbs_energy_of_reaction_kj_per_mol": -111.4, "log10_k": 19.5}
{"reaction": "NC(Cl)C(=O)NCc1ccc(C(F)(F)F)cc1 + O[N+](=O)[O-] (nitric acid) ⇌ NC(Cl)C(=O)NCc1ccc(C(F)(F)F)c([N+](=O)[O-])c1 + O (water)", "type": "nitration of the aromatic ring with nitric acid", "delta_h_kj_per_mol": -90.2, "gibbs_energy_of_reaction_kj_per_mol": -81.9, "log10_k": 14.3}
{"reaction": "NC(Cl)C(=O)NCc1ccc(C(F)(F)F)cc1 + O[N+](=O)[O-] (nitric acid) ⇌ NC(Cl)C(=O)NCc1ccc(C(F)(F)F)cc1[N+](=O)[O-] + O (water)", "type": "nitration of the aromatic ring with nitric acid", "delta_h_kj_per_mol": -110.4, "gibbs_energy_of_reaction_kj_per_mol": -101.3, "log10_k": 17.8}
{"reaction": "NC(Cl)C(=O)NCc1ccc(C(F)(F)F)cc1 + ClCl (chlorine) ⇌ NC(Cl)C(=O)NCc1ccc(C(F)(F)F)cc1Cl + Cl (hydrogen chloride)", "type": "chlorination of the aromatic ring", "delta_h_kj_per_mol": -121.3, "gibbs_energy_of_reaction_kj_per_mol": -118.6, "log10_k": 20.8}
{"reaction": "NC(Cl)C(=O)NCc1ccc(C(F)(F)F)cc1 + C (methane) ⇌ CC(N)Cl + O=CNCc1ccc(C(F)(F)F)cc1", "type": "exchange of groups with methane", "delta_h_kj_per_mol": 22.7, "gibbs_energy_of_reaction_kj_per_mol": 10.0, "log10_k": -1.7}
{"reaction": "COP(OC)OCOc1ccccc1 + ClCl (chlorine) ⇌ COP(OCCl)OCOc1ccccc1 + Cl (hydrogen chloride)", "type": "chlorination of a saturated carbon", "delta_h_kj_per_mol": -125.3, "gibbs_energy_of_reaction_kj_per_mol": -120.9, "log10_k": 21.2}
{"reaction": "COP(OC)OCOc1ccccc1 + ClCl (chlorine) ⇌ COP(OC)OCOc1ccc(Cl)cc1 + Cl (hydrogen chloride)", "type": "chlorination of the aromatic ring", "delta_h_kj_per_mol": -121.1, "gibbs_energy_of_reaction_kj_per_mol": -118.4, "log10_k": 20.7}
{"reaction": "COP(OC)OCOc1ccccc1 + ClCl (chlorine) ⇌ COP(OC)OCOc1cccc(Cl)c1 + Cl (hydrogen chloride)", "type": "chlorination of the aromatic ring", "delta_h_kj_per_mol": -119.2, "gibbs_energy_of_reaction_kj_per_mol": -115.8, "log10_k": 20.3}
{"reaction": "COP(OC)OCOc1ccccc1 + ClCl (chlorine) ⇌ COP(OC)OC(Cl)Oc1ccccc1 + Cl (hydrogen chloride)", "type": "chlorination of a saturated carbon", "delta_h_kj_per_mol": -121.6, "gibbs_energy_of_reaction_kj_per_mol": -120.0, "log10_k": 21.0}
{"reaction": "CC(=O)C=CN(C(=O)n1ncnn1)c1sncc1F + [H][H] (hydrogen) ⇌ CC(=O)CCN(C(=O)n1ncnn1)c1sncc1F", "type": "hydrogenation of the C=C bond", "delta_h_kj_per_mol": -120.8, "gibbs_energy_of_reaction_kj_per_mol": -82.9, "log10_k": 14.5}
{"reaction": "CC(=O)C=CN(C(=O)n1ncnn1)c1sncc1F + ClCl (chlorine) ⇌ O=C(C=CN(C(=O)n1ncnn1)c1sncc1F)CCl + Cl (hydrogen chloride)", "type": "chlorination of a saturated carbon", "delta_h_kj_per_mol": -102.0, "gibbs_energy_of_reaction_kj_per_mol": -98.3, "log10_k": 17.2}
{"reaction": "CC(=O)C=CN(C(=O)n1ncnn1)c1sncc1F + O[N+](=O)[O-] (nitric acid) ⇌ CC(=O)C=CN(C(=O)n1nnc([N+](=O)[O-])n1)c1sncc1F + O (water)", "type": "nitration of the aromatic ring with nitric acid", "delta_h_kj_per_mol": -66.9, "gibbs_energy_of_reaction_kj_per_mol": -60.3, "log10_k": 10.6}
{"reaction": "CC(=O)C=CN(C(=O)n1ncnn1)c1sncc1F + Cl (hydrogen chloride) ⇌ CC(=O)C(Cl)CN(C(=O)n1ncnn1)c1sncc1F", "type": "addition of hydrogen chloride to the C=C bond", "delta_h_kj_per_mol": -44.8, "gibbs_energy_of_reaction_kj_per_mol": 2.0, "log10_k": -0.4}